Relaxed molecules, calculated positions (Å). Atoms in no particular order

33
C17H15N
C 1.661 1.994 1.402
H -1.856 -1.469 -5.429
H 2.874 3.258 3.387
C 0.901 0.195 4.638
C 0.908 0.507 3.288
C -2.877 -3.450 -2.373
N -3.313 -3.865 -3.568
H 0.356 -0.117 2.600
C 2.314 2.086 5.093
C 1.604 0.983 5.548
C -1.671 -1.580 -3.285
H 2.862 2.704 5.788
C 1.039 1.372 0.381
H 0.435 0.496 0.577
C 1.144 1.837 -0.981
H 2.256 2.872 1.172
H -3.286 -3.479 -5.585
C 2.321 2.397 3.738
C -2.932 -3.140 -4.621
C 0.559 1.281 -2.068
H -3.191 -4.042 -1.524
H 1.595 0.736 6.600
C 1.620 1.617 2.812
H -1.766 -2.076 -1.177
H -0.610 0.102 -4.135
C -2.128 -2.011 -4.532
H 0.732 1.744 -3.031
H 0.344 -0.664 4.985
C -0.281 0.108 -2.069
C -0.821 -0.397 -3.196
H 1.756 2.719 -1.133
H -0.477 -0.380 -1.122
C -2.071 -2.339 -2.180

Bonds of each atom but hydrogen, with their lengths:
C1: C13 1.348, H16 1.085, C23 1.460
C4: C5 1.386, C10 1.394, H28 1.081
C5: C4 1.386, H8 1.080, C23 1.402
C6: N7 1.338, H21 1.082, C33 1.386
N7: C6 1.338, C19 1.334
C9: C10 1.388, H12 1.079, C18 1.390
C10: C4 1.394, C9 1.388, H22 1.081
C11: C26 1.396, C30 1.459, C33 1.399
C13: C1 1.348, H14 1.082, C15 1.443
C15: C13 1.443, C20 1.354, H31 1.084
C18: H3 1.082, C9 1.390, C23 1.399
C19: N7 1.334, H17 1.081, C26 1.389
C20: C15 1.354, H27 1.082, C29 1.443
C23: C1 1.460, C5 1.402, C18 1.399
C26: H2 1.083, C11 1.396, C19 1.389
C29: C20 1.443, C30 1.348, H32 1.083
C30: C11 1.459, H25 1.084, C29 1.348
C33: C6 1.386, C11 1.399, H24 1.081

Double bonds: C1=C13, C15=C20, C29=C30
Aromatic bonds: C4:C5, C4:C10, C5:C23, C6:N7, C6:C33, N7:C19, C9:C10, C9:C18, C11:C26, C11:C33, C18:C23, C19:C26

SMILES: C(=C/C=C/c1ccncc1)/C=C/c1ccccc1

Atoms in the order of the SMILES: C15, C20, C29, C30, C11, C33, C6, N7, C19, C26, C13, C1, C23, C18, C9, C10, C4, C5

29
C13H13NO2
C 2.679 1.109 3.405
C -1.347 1.203 -1.404
C 4.078 1.667 3.403
H -1.356 2.285 -1.461
C 1.848 1.642 2.285
H -0.194 -1.443 -2.173
H 5.749 1.395 4.187
H -4.406 -0.848 -2.733
O 4.452 2.631 2.791
C -3.534 -1.481 -2.639
H -2.765 1.119 -2.930
H -0.566 -0.429 -0.183
C -2.136 0.534 -2.269
H 1.884 2.712 2.121
C -2.278 -0.922 -2.391
C 1.084 0.873 1.497
C -1.434 -3.172 -2.440
H 2.729 0.021 3.391
H -0.607 -3.869 -2.379
H -4.631 -3.300 -2.933
H 2.249 1.386 4.373
H 1.060 -0.202 1.657
C -1.203 -1.808 -2.308
H 0.310 2.470 0.254
N -2.637 -3.710 -2.652
C -0.522 0.639 -0.360
O 4.887 0.959 4.217
C -3.661 -2.858 -2.751
C 0.269 1.399 0.424

Bonds of each atom but hydrogen, with their lengths:
C1: C3 1.506, C5 1.493, H18 1.089, H21 1.095
C2: H4 1.084, C13 1.348, C26 1.445
C3: C1 1.506, O9 1.202, O27 1.348
C5: C1 1.493, H14 1.083, C16 1.340
O9: C3 1.202
C10: H8 1.082, C15 1.397, C28 1.387
C13: C2 1.348, H11 1.084, C15 1.468
C15: C10 1.397, C13 1.468, C23 1.396
C16: C5 1.340, H22 1.087, C29 1.446
C17: H19 1.083, C23 1.390, N25 1.335
C23: H6 1.081, C15 1.396, C17 1.390
N25: C17 1.335, C28 1.336
C26: C2 1.445, H12 1.083, C29 1.348
O27: C3 1.348, H7 0.966
C28: C10 1.387, H20 1.081, N25 1.336
C29: C16 1.446, H24 1.085, C26 1.348

Double bonds: C2=C13, C3=O9, C5=C16, C26=C29
Aromatic bonds: C10:C15, C10:C28, C15:C23, C17:C23, C17:N25, N25:C28

SMILES: O=C(O)C/C=C/C=C/C=C\c1ccncc1

Atoms in the order of the SMILES: O9, C3, O27, C1, C5, C16, C29, C26, C2, C13, C15, C10, C28, N25, C17, C23

17
C6H8O3
C 0.415 0.720 1.338
H 0.314 0.318 2.346
H 1.376 -1.295 -0.193
C -0.692 0.426 -0.991
C 1.775 0.321 0.768
H 1.952 0.851 -0.173
C -1.259 -0.543 -1.925
H -1.715 -1.445 -1.536
C -0.712 0.211 0.472
C -1.676 -0.533 0.975
H -1.621 -0.205 -2.887
O 1.898 -1.071 0.584
O 0.158 -0.464 -1.756
H 2.555 0.619 1.467
O -2.537 -1.174 1.420
H -0.601 1.455 -1.320
H 0.371 1.811 1.412

Bonds of each atom but hydrogen, with their lengths:
C1: H2 1.090, C5 1.528, C9 1.510, H17 1.094
C4: C7 1.460, C9 1.479, O13 1.449, H16 1.084
C5: C1 1.528, H6 1.094, O12 1.409, H14 1.089
C7: C4 1.460, H8 1.083, H11 1.082, O13 1.429
C9: C1 1.510, C4 1.479, C10 1.318
C10: C9 1.318, O15 1.162
O12: H3 0.962, C5 1.409
O13: C4 1.449, C7 1.429
O15: C10 1.162

Double bonds: C9=C10, C10=O15

SMILES: O=C=C(CCO)[C@@H]1CO1

Atoms in the order of the SMILES: O15, C10, C9, C1, C5, O12, C4, C7, O13